Reaction enthalpies from bond strengths (computed, isolated molecules, 298.15 K, bond dissociation enthalpies in kJ/mol, machine-learned potential, ±2 kJ/mol):

Cc1c[nH]c2ccccc12 + O (water) → OCc1c[nH]c2ccccc12 + [H][H] (hydrogen)
Broken: C-H in Cc1c[nH]c2ccccc12 372.8, O-H in O (water) 496.4
Formed: C-O in OCc1c[nH]c2ccccc12 340.9, H-H in [H][H] (hydrogen) 435.4
ΔH = 869.2 - 776.3 = 92.9 kJ/mol